Calculated conformers (gas phase, atoms numbered as in the SMILES, hydrogens last, machine-learned potential, ±0.4 kJ/mol)

NC(=O)[C@]12CN[C@@H]1CC[C@@H]2C(F)(F)F:

{"conformer": "1", "shape": "H15-N1-C2-O3 -9°; N1-C2-C4-C5 26°; C9-C10-C11-F12 -147°; hydrogen bond N1-H···N6 2.05 Å", "energy_above_the_lowest_kj_per_mol": 0.00}
{"conformer": "2", "shape": "H15-N1-C2-O3 162°; N1-C2-C4-C5 -55°; C9-C10-C11-F12 67°", "energy_above_the_lowest_kj_per_mol": 3.53}
{"conformer": "3", "shape": "H15-N1-C2-O3 166°; N1-C2-C4-C5 -71°; C9-C10-C11-F12 68°", "energy_above_the_lowest_kj_per_mol": 7.74}
{"conformer": "4", "shape": "H15-N1-C2-O3 -9°; N1-C2-C4-C5 -173°; C9-C10-C11-F12 76°; hydrogen bond N6-H···O3 2.21 Å", "energy_above_the_lowest_kj_per_mol": 20.95}

NC(=O)[C@]12CNC[C@H]1[C@H](NS(=O)(=O)[C@@H]1C[C@@H]3NCCC[C@@H]3CS1)O2:

{"conformer": "1", "shape": "H25-N1-C2-O3 -9°; N1-C2-C4-C5 -134°; C8-C9-N10-S11 -176°; C9-N10-S11-O12 -14°; N10-S11-C14-C15 -56°", "energy_above_the_lowest_kj_per_mol": 0.00}
{"conformer": "2", "shape": "H25-N1-C2-O3 -168°; N1-C2-C4-C5 -139°; C8-C9-N10-S11 175°; C9-N10-S11-O12 6°; N10-S11-C14-C15 -177°", "energy_above_the_lowest_kj_per_mol": 4.23}
{"conformer": "3", "shape": "H25-N1-C2-O3 -172°; N1-C2-C4-C5 -130°; C8-C9-N10-S11 132°; C9-N10-S11-O12 -155°; N10-S11-C14-C15 65°", "energy_above_the_lowest_kj_per_mol": 8.23}
{"conformer": "4", "shape": "H25-N1-C2-O3 -7°; N1-C2-C4-C5 -133°; C8-C9-N10-S11 161°; C9-N10-S11-O12 8°; N10-S11-C14-C15 170°", "energy_above_the_lowest_kj_per_mol": 11.68}
{"conformer": "5", "shape": "H25-N1-C2-O3 -170°; N1-C2-C4-C5 -121°; C8-C9-N10-S11 163°; C9-N10-S11-O12 -46°; N10-S11-C14-C15 50°; hydrogen bond N1-H···N17 2.06 Å; hydrogen bond N17-H···O24 2.16 Å", "energy_above_the_lowest_kj_per_mol": 13.44}